## Conformers (calculated, isolated molecules, atoms numbered as in the SMILES, hydrogens last, ±0.1 kcal/mol)

### CCCCCN(C)C

conformer: shape | energy above the lowest (kcal/mol)
1: C1-C2-C3-C4 -179°; C2-C3-C4-C5 177°; C3-C4-C5-N6 57°; C4-C5-N6-C7 -172° | 0.00
2: C1-C2-C3-C4 176°; C2-C3-C4-C5 59°; C3-C4-C5-N6 51°; C4-C5-N6-C7 65° | 0.01
3: C1-C2-C3-C4 -180°; C2-C3-C4-C5 180°; C3-C4-C5-N6 174°; C4-C5-N6-C7 -170° | 0.19
4: C1-C2-C3-C4 -64°; C2-C3-C4-C5 -174°; C3-C4-C5-N6 -57°; C4-C5-N6-C7 -66° | 0.54
5: C1-C2-C3-C4 175°; C2-C3-C4-C5 66°; C3-C4-C5-N6 171°; C4-C5-N6-C7 68° | 0.85

### O=C(/C=C\c1ccncc1)OCCl

1: O1-C2-C3-C4 -2°; C3-C4-C5-C6 37°; O1-C2-O11-C12 -3°; C2-O11-C12-Cl13 -85° | 0.00
2: O1-C2-C3-C4 154°; C3-C4-C5-C6 -43°; O1-C2-O11-C12 -6°; C2-O11-C12-Cl13 -82° | 0.11
3: O1-C2-C3-C4 147°; C3-C4-C5-C6 -45°; O1-C2-O11-C12 0°; C2-O11-C12-Cl13 85° | 0.98
4: O1-C2-C3-C4 -3°; C3-C4-C5-C6 36°; O1-C2-O11-C12 0°; C2-O11-C12-Cl13 179° | 1.77
5: O1-C2-C3-C4 4°; C3-C4-C5-C6 -146°; O1-C2-O11-C12 -1°; C2-O11-C12-Cl13 -180° | 1.79